# Calculated bond dissociation enthalpy by substituent (gas phase, 298.15 K, machine-learned potential, ±0.5 kcal/mol)

| substituent | molecule | product | bond dissociation enthalpy (kcal/mol) |
| --- | --- | --- | --- |
| isopropyl | CC(C)c1ccc(F)o1 | CC(C)c1c[c]c(F)o1 + [H] | 121.7 |
| cyclopropyl | Fc1ccc(C2CC2)o1 | Fc1[c]cc(C2CC2)o1 + [H] | 121.5 |
| vinyl | C=Cc1ccc(F)o1 | C=Cc1c[c]c(F)o1 + [H] | 121.9 |
| methoxy | COc1ccc(F)o1 | COc1c[c]c(F)o1 + [H] | 121.6 |
| ethynyl | C#Cc1ccc(F)o1 | C#Cc1c[c]c(F)o1 + [H] | 122.1 |